Calculated positions (Å), displacements from the relaxed shape (Å), forces (kJ/mol/Å, ±0.9) and work on the way back, half of force times distance (kJ/mol), a distorted molecule. Atoms in the order of the SMILES, hydrogens last

CC(=O)OCC(=O)C(=O)CC(C)(C)C:

atom,x (Å),y (Å),z (Å),dx (Å),dy (Å),dz (Å),Fx (kJ/mol/Å),Fy (kJ/mol/Å),Fz (kJ/mol/Å),work (kJ/mol)
C1,2.350,-3.090,2.822,0.020,-0.012,0.004,-47.9,112.4,-30.6,1.2
C2,1.725,-1.776,2.303,-0.031,0.011,-0.024,-2.8,-374.7,381.7,6.6
O3,2.139,-1.152,1.431,-0.034,-0.028,0.018,169.9,289.8,-403.0,10.6
O4,0.665,-1.447,3.030,-0.007,-0.014,-0.025,-84.1,38.4,86.4,1.1
C5,0.022,-0.250,2.596,0.004,0.018,0.011,-78.3,-216.5,-97.0,2.6
C6,-0.704,-0.612,1.251,-0.002,-0.067,-0.030,47.7,801.5,355.9,32.2
O7,-0.808,-1.627,0.778,-0.002,0.018,-0.023,-43.9,-682.3,-281.0,2.9
C8,-1.350,0.665,0.630,-0.006,-0.019,0.005,-18.2,120.8,55.5,1.0
O9,-1.488,1.679,1.323,-0.017,-0.001,0.014,29.6,-151.5,-71.0,0.7
C10,-1.762,0.586,-0.802,0.003,0.011,0.005,21.3,-107.8,-28.6,0.6
C11,-0.664,1.052,-1.786,-0.002,0.003,-0.002,-65.0,45.2,1.5,-0.1
C12,-0.436,2.547,-1.614,-0.018,0.001,0.000,107.5,28.2,87.1,1.0
C13,-1.149,0.793,-3.194,0.012,0.017,0.006,-45.5,-67.3,-18.6,0.9
C14,0.591,0.273,-1.579,-0.047,-0.010,-0.029,285.1,208.2,123.8,9.5
H15,1.581,-3.829,2.681,-0.020,0.041,0.021,-7.1,-56.2,-0.5,1.1
H16,3.245,-3.307,2.247,0.003,-0.011,-0.027,-12.6,-4.6,5.8,0.1
H17,2.565,-3.011,3.886,0.037,0.003,0.001,0.5,1.5,-6.3,0.0
H18,-0.715,0.008,3.338,-0.010,-0.008,-0.008,-2.2,21.7,19.7,0.2
H19,0.738,0.500,2.409,0.020,-0.054,-0.036,57.8,101.8,-5.9,2.1
H20,-2.025,-0.466,-1.040,-0.016,0.000,-0.017,16.2,50.9,15.3,0.3
H21,-2.624,1.194,-0.952,0.028,0.000,-0.010,-66.8,48.1,-1.2,0.9
H22,-0.052,2.788,-0.587,0.030,-0.001,0.020,-46.8,-19.9,-77.5,1.5
H23,-1.332,3.131,-1.792,-0.003,0.017,0.018,-16.1,0.6,-0.9,0.0
H24,0.348,2.888,-2.301,0.000,0.010,0.015,-20.2,-7.1,-1.2,0.0
H25,-0.444,1.152,-3.918,-0.013,0.027,0.013,49.7,16.6,-32.6,0.3
H26,-1.303,-0.277,-3.378,0.013,0.015,-0.019,11.4,10.6,8.5,-0.1
H27,-2.088,1.273,-3.413,0.016,-0.018,-0.023,-43.0,30.6,7.9,0.7
H28,1.065,0.481,-0.546,-0.007,-0.009,0.024,-70.9,-26.7,-133.1,1.2
H29,1.405,0.611,-2.305,0.029,0.038,-0.007,-109.1,-60.7,70.5,3.0
H30,0.441,-0.761,-1.621,-0.042,0.033,0.000,-16.2,-151.8,-30.5,2.2

Sum of the work: 84.1 kJ/mol. Energy above the relaxed shape: 81.4 kJ/mol